Calculated positions (Å), a relaxed molecule. Atoms in the order of the SMILES, hydrogens last

atom  x (Å)   y (Å)   z (Å)
C1    -1.864  -3.547  1.649
C2    -1.208  -2.200  1.547
C3    -1.688  -1.112  2.277
C4    -1.102  0.140   2.163
C5    -0.023  0.354   1.299
C6    0.565   1.697   1.205
C7    1.028   2.310   0.098
C8    0.955   1.804   -1.262
C9    1.526   2.419   -2.317
Si10  1.378   1.768   -4.042
C11   0.476   -0.741  0.589
C12   -0.110  -1.995  0.714
H13   -1.154  -4.347  1.444
H14   -2.284  -3.706  2.641
H15   -2.678  -3.635  0.929
H16   -2.529  -1.250  2.946
H17   -1.487  0.968   2.743
H18   0.607   2.252   2.135
H19   1.462   3.298   0.211
H20   0.382   0.897   -1.421
H21   2.092   3.326   -2.122
H22   0.580   0.526   -4.007
H23   2.709   1.475   -4.615
H24   0.718   2.748   -4.930
H25   1.347   -0.618  -0.038
H26   0.300   -2.830  0.160

Bonds of each atom but hydrogen, with their lengths:
C1: C2 1.502, H13 1.089, H14 1.089, H15 1.090
C2: C1 1.502, C3 1.395, C12 1.393
C3: C2 1.395, C4 1.387, H16 1.083
C4: C3 1.387, C5 1.399, H17 1.082
C5: C4 1.399, C6 1.469, C11 1.397
C6: C5 1.469, C7 1.347, H18 1.084
C7: C6 1.347, C8 1.453, H19 1.085
C8: C7 1.453, C9 1.348, H20 1.085
C9: C8 1.348, Si10 1.850, H21 1.087
Si10: C9 1.850, H22 1.477, H23 1.478, H24 1.478
C11: C5 1.397, C12 1.390, H25 1.080
C12: C2 1.393, C11 1.390, H26 1.083

Double bonds: C6=C7, C8=C9
Aromatic bonds: C2:C3, C2:C12, C3:C4, C4:C5, C5:C11, C11:C12

SMILES: Cc1ccc(/C=C\C=C\[SiH3])cc1